Computed positions (Å), relaxed molecules. Atoms in the order of the SMILES, hydrogens last

28
C12H14O2
O 1.050 -0.044 -3.950
C 0.349 0.028 -2.974
O -0.915 0.515 -3.028
C 0.734 -0.329 -1.579
C 2.114 -0.952 -1.323
C 2.215 -0.083 -0.049
C 1.155 0.858 -0.664
C 0.113 1.557 0.203
C -0.704 0.627 1.057
C -1.886 0.072 0.564
C -2.633 -0.814 1.334
C -2.206 -1.159 2.611
C -1.033 -0.608 3.115
C -0.290 0.277 2.342
H -1.068 0.760 -3.950
H -0.067 -0.895 -1.105
H 2.160 -2.031 -1.209
H 2.817 -0.636 -2.092
H 3.181 0.349 0.203
H 1.814 -0.610 0.815
H 1.661 1.604 -1.281
H -0.553 2.124 -0.450
H 0.628 2.280 0.840
H -2.222 0.341 -0.430
H -3.548 -1.230 0.937
H -2.787 -1.844 3.212
H -0.699 -0.865 4.111
H 0.619 0.708 2.743

Bonds of each atom but hydrogen, with their lengths:
O1: C2 1.204
C2: O1 1.204, O3 1.356, C4 1.491
O3: C2 1.356, H15 0.966
C4: C2 1.491, C5 1.536, C7 1.557, H16 1.089
C5: C4 1.536, C6 1.545, H17 1.086, H18 1.089
C6: C5 1.545, C7 1.545, H19 1.088, H20 1.089
C7: C4 1.557, C6 1.545, C8 1.525, H21 1.092
C8: C7 1.525, C9 1.504, H22 1.092, H23 1.093
C9: C8 1.504, C10 1.396, C14 1.395
C10: C9 1.396, C11 1.391, H24 1.083
C11: C10 1.391, C12 1.390, H25 1.081
C12: C11 1.390, C13 1.391, H26 1.081
C13: C12 1.391, C14 1.390, H27 1.081
C14: C9 1.395, C13 1.390, H28 1.083

Double bond: O1=C2
Aromatic bonds: C9:C10, C9:C14, C10:C11, C11:C12, C12:C13, C13:C14

SMILES: O=C(O)[C@H]1CC[C@@H]1Cc1ccccc1

---

27
C11H13ClO2
C 3.156 0.795 -1.081
O 1.794 1.042 -1.344
C 1.153 1.635 -0.232
C -0.307 1.838 -0.568
C -0.985 0.537 -0.988
C -2.441 0.750 -1.335
O -3.025 1.799 -1.220
C -0.882 -0.546 0.061
C -0.031 -1.636 -0.115
C 0.096 -2.613 0.865
C -0.640 -2.493 2.035
Cl -0.489 -3.701 3.265
C -1.498 -1.418 2.237
C -1.612 -0.451 1.246
H 3.585 0.349 -1.974
H 3.274 0.106 -0.239
H 3.688 1.722 -0.851
H 1.263 0.983 0.644
H 1.625 2.595 0.004
H -0.818 2.254 0.302
H -0.404 2.566 -1.372
H -0.503 0.162 -1.896
H -2.967 -0.151 -1.700
H 0.550 -1.711 -1.025
H 0.757 -3.456 0.729
H -2.064 -1.347 3.154
H -2.279 0.388 1.402

Bonds of each atom but hydrogen, with their lengths:
C1: O2 1.409, H15 1.086, H16 1.094, H17 1.093
O2: C1 1.409, C3 1.414
C3: O2 1.414, C4 1.512, H18 1.098, H19 1.095
C4: C3 1.512, C5 1.526, H20 1.091, H21 1.089
C5: C4 1.526, C6 1.512, C8 1.511, H22 1.094
C6: C5 1.512, O7 1.206, H23 1.105
O7: C6 1.206
C8: C5 1.511, C9 1.394, C14 1.395
C9: C8 1.394, C10 1.390, H24 1.082
C10: C9 1.390, C11 1.387, H25 1.080
C11: C10 1.387, Cl12 1.731, C13 1.390
Cl12: C11 1.731
C13: C11 1.390, C14 1.389, H26 1.080
C14: C8 1.395, C13 1.389, H27 1.083

Double bond: C6=O7
Aromatic bonds: C8:C9, C8:C14, C9:C10, C10:C11, C11:C13, C13:C14

SMILES: COCC[C@H](C=O)c1ccc(Cl)cc1

---

27
C7H15N3O2
C 3.105 0.409 -2.736
C 1.833 -0.247 -2.218
C 1.226 0.479 -1.019
N 2.096 0.359 0.150
C -0.142 -0.124 -0.738
O -1.115 0.156 -1.427
N -0.200 -1.002 0.283
C -1.471 -1.566 0.667
N -2.395 -0.588 1.185
C -2.215 -0.095 2.444
C -3.135 1.031 2.842
O -1.390 -0.562 3.208
H 3.918 0.369 -2.009
H 3.458 -0.094 -3.634
H 2.928 1.456 -2.985
H 1.080 -0.261 -3.005
H 2.029 -1.282 -1.932
H 1.032 1.517 -1.311
H 1.869 1.064 0.840
H 3.060 0.510 -0.112
H 0.608 -1.075 0.881
H -1.931 -2.025 -0.204
H -1.292 -2.312 1.434
H -2.877 -0.024 0.507
H -3.661 1.468 1.996
H -2.552 1.795 3.349
H -3.867 0.644 3.549

Bonds of each atom but hydrogen, with their lengths:
C1: C2 1.522, H13 1.091, H14 1.088, H15 1.091
C2: C1 1.522, C3 1.527, H16 1.089, H17 1.092
C3: C2 1.527, N4 1.462, C5 1.521, H18 1.096
N4: C3 1.462, H19 1.012, H20 1.010
C5: C3 1.521, O6 1.225, N7 1.348
O6: C5 1.225
N7: C5 1.348, C8 1.443, H21 1.008
C8: N7 1.443, N9 1.442, H22 1.087, H23 1.085
N9: C8 1.442, C10 1.364, H24 1.005
C10: N9 1.364, C11 1.508, O12 1.218
C11: C10 1.508, H25 1.088, H26 1.087, H27 1.089
O12: C10 1.218

Double bonds: C5=O6, C10=O12

SMILES: CC[C@H](N)C(=O)NCNC(C)=O

---

15
C5H5F3OS
F 0.626 1.586 -3.092
C -0.615 1.143 -2.879
F -0.697 -0.061 -3.449
F -1.463 1.953 -3.479
O -0.926 1.109 -1.571
C -0.125 0.294 -0.787
C -0.382 0.185 0.517
C 0.414 -0.643 1.395
C 0.158 -0.757 2.707
S 1.036 -1.715 3.872
H 0.680 -0.213 -1.296
H -1.218 0.735 0.931
H 1.247 -1.184 0.959
H -0.671 -0.222 3.152
H 1.938 -2.213 3.019

Bonds of each atom but hydrogen, with their lengths:
F1: C2 1.335
C2: F1 1.335, F3 1.335, F4 1.317, O5 1.345
F3: C2 1.335
F4: C2 1.317
O5: C2 1.345, C6 1.386
C6: O5 1.386, C7 1.334, H11 1.079
C7: C6 1.334, C8 1.446, H12 1.083
C8: C7 1.446, C9 1.342, H13 1.085
C9: C8 1.342, S10 1.745, H14 1.082
S10: C9 1.745, H15 1.338

Double bonds: C6=C7, C8=C9

SMILES: FC(F)(F)O/C=C/C=C/S

---

13
C2H6BNO3
N -1.198 1.459 1.289
C -0.121 0.954 0.645
O 1.018 1.194 1.032
C -0.397 0.087 -0.553
B 0.618 -1.127 -0.696
O 1.849 -1.099 -0.140
O 0.215 -2.196 -1.437
H -1.044 2.071 2.069
H -2.126 1.316 0.946
H -1.432 -0.248 -0.588
H -0.244 0.719 -1.434
H 1.950 -0.274 0.364
H 0.909 -2.857 -1.496

Bonds of each atom but hydrogen, with their lengths:
N1: C2 1.353, H8 1.003, H9 1.000
C2: N1 1.353, O3 1.227, C4 1.504
O3: C2 1.227
C4: C2 1.504, B5 1.589, H10 1.088, H11 1.095
B5: C4 1.589, O6 1.351, O7 1.362
O6: B5 1.351, H12 0.972
O7: B5 1.362, H13 0.960

Double bond: C2=O3

SMILES: NC(=O)CB(O)O

---

23
C6H10F3NO3
C -0.328 -2.343 -0.131
C 0.737 -1.388 0.359
C 1.225 -1.710 1.751
N 2.286 -0.792 2.142
O 0.186 -0.043 0.446
C 0.115 0.639 -0.703
O 0.442 0.235 -1.782
C -0.420 2.028 -0.409
O -0.665 2.757 -1.599
C -1.916 2.658 -2.074
F -1.964 3.253 -3.247
F -2.807 3.250 -1.265
F -2.319 1.392 -2.211
H 0.085 -3.349 -0.194
H -1.173 -2.356 0.556
H -0.675 -2.053 -1.119
H 1.580 -1.348 -0.329
H 1.631 -2.721 1.731
H 0.363 -1.714 2.429
H 2.692 -1.074 3.023
H 1.903 0.134 2.278
H 0.337 2.581 0.141
H -1.312 1.959 0.212

Bonds of each atom but hydrogen, with their lengths:
C1: C2 1.512, H14 1.089, H15 1.089, H16 1.087
C2: C1 1.512, C3 1.510, O5 1.456, H17 1.089
C3: C2 1.510, N4 1.456, H18 1.090, H19 1.097
N4: C3 1.456, H20 1.010, H21 1.011
O5: C2 1.456, C6 1.338
C6: O5 1.338, O7 1.198, C8 1.517
O7: C6 1.198
C8: C6 1.517, O9 1.417, H22 1.087, H23 1.089
O9: C8 1.417, C10 1.342
C10: O9 1.342, F11 1.316, F12 1.341, F13 1.336
F11: C10 1.316
F12: C10 1.341
F13: C10 1.336

Double bond: C6=O7

SMILES: C[C@H](CN)OC(=O)COC(F)(F)F

---

16
C4H8N2OS
C 1.851 1.442 1.381
S 0.917 1.494 -0.158
C 0.963 -0.258 -0.597
N 0.368 -1.093 0.433
C -0.856 -1.429 0.347
C -1.856 -1.103 -0.739
N -2.026 0.207 -1.026
O -2.474 -2.006 -1.272
H 1.895 2.461 1.754
H 1.359 0.805 2.109
H 2.861 1.084 1.194
H 2.002 -0.558 -0.706
H 0.467 -0.329 -1.567
H -1.252 -2.095 1.107
H -2.718 0.458 -1.710
H -1.501 0.920 -0.548

Bonds of each atom but hydrogen, with their lengths:
C1: S2 1.801, H9 1.086, H10 1.085, H11 1.088
S2: C1 1.801, C3 1.807
C3: S2 1.807, N4 1.453, H12 1.087, H13 1.092
N4: C3 1.453, C5 1.272
C5: N4 1.272, C6 1.512, H14 1.085
C6: C5 1.512, N7 1.352, O8 1.217
N7: C6 1.352, H15 1.005, H16 1.006
O8: C6 1.217

Double bonds: N4=C5, C6=O8

SMILES: CSC/N=C\C(N)=O

---

12
C3H8Si
C 0.572 -0.325 -1.506
C 0.780 -0.900 -0.142
C 0.195 -0.469 0.984
Si -1.008 0.947 1.086
H 0.203 -1.089 -2.192
H 1.514 0.043 -1.915
H -0.140 0.498 -1.501
H 1.471 -1.737 -0.088
H 0.449 -0.991 1.901
H -0.401 2.209 0.616
H -1.424 1.119 2.491
H -2.211 0.696 0.265

Bonds of each atom but hydrogen, with their lengths:
C1: C2 1.495, H5 1.091, H6 1.091, H7 1.088
C2: C1 1.495, C3 1.340, H8 1.087
C3: C2 1.340, Si4 1.861, H9 1.085
Si4: C3 1.861, H10 1.477, H11 1.475, H12 1.478

Double bond: C2=C3

SMILES: C/C=C\[SiH3]